Reaction enthalpies from bond strengths, computed (gas phase, 298.15 K, bond dissociation enthalpies in kcal/mol, machine-learned potential, ±0.6 kcal/mol)

COC(=O)c1cc(SC)cc(C(=O)O)n1 + hydrogen ([H][H]) → formic acid (O=CO) + COC(=O)c1cc(SC)ccn1
Broken: C-C in COC(=O)c1cc(SC)cc(C(=O)O)n1 103.3, H-H in hydrogen ([H][H]) 104.1
Formed: C-H in formic acid (O=CO) 98.4, C-H in COC(=O)c1cc(SC)ccn1 107.6
ΔH = 207.4 - 206.0 = 1.4 kcal/mol

COc1cc(-c2ccccc2)cc(OC(C)=O)n1 + hydrogen chloride (Cl) → CC(=O)OCl + COc1cc(-c2ccccc2)ccn1
Broken: O-C in COc1cc(-c2ccccc2)cc(OC(C)=O)n1 99.2, Cl-H in hydrogen chloride (Cl) 103.0
Formed: O-Cl in CC(=O)OCl 47.0, C-H in COc1cc(-c2ccccc2)ccn1 108.1
ΔH = 202.2 - 155.1 = 47.1 kcal/mol